# Reaction energies (computed, gas phase, 298.15 K, machine-learned potential, ±0.9 kcal/mol)

reaction: reaction enthalpy (kcal/mol), Gibbs energy of reaction (kcal/mol)
O=C(CC(F)(F)F)c1ccc(C(F)(F)F)cc1 + O[N+](=O)[O-] ⇌ O=C(CC(F)(F)F)c1ccc(C(F)(F)F)cc1[N+](=O)[O-] + O: -23.7, -21.8
O=C(CC(F)F)Oc1ccccc1 + ClCl ⇌ O=C(Oc1ccccc1)C(Cl)C(F)F + Cl: -22.6, -21.9
O=C(CC(F)F)c1ccc(C(F)(F)F)cc1 + O[N+](=O)[O-] ⇌ O=C(CC(F)F)c1ccc(C(F)(F)F)c([N+](=O)[O-])c1 + O: -20.7, -18.8
O=C(CC(F)F)c1ccc(F)cc1 + C ⇌ CCC(F)F + O=Cc1ccc(F)cc1: 6.0, 3.6